Computed bond dissociation enthalpies of Cc1ccc(Br)nc1 (gas phase, 298.15 K, ±0.5 kcal/mol):

| bond | radicals formed | bond dissociation enthalpy (kcal/mol) |
| --- | --- | --- |
| C-H | Cc1c[c]c(Br)nc1 + [H] | 113.9 |
| C-H | Cc1[c]cc(Br)nc1 + [H] | 112.0 |
| C-H | Cc1[c]nc(Br)cc1 + [H] | 108.0 |
| C-C | [CH3] + Brc1cc[c]cn1 | 104.9 |
| C-H | [CH2]c1ccc(Br)nc1 + [H] | 89.9 |
| C-Br | Cc1cc[c]nc1 + [Br] | 77.7 |